A relaxed molecule: calculated positions (Å); atoms in no particular order

{"atoms": ["H", "H", "H", "C", "C", "C", "C", "C", "H", "H", "H", "C", "C", "C", "C", "H", "O", "H", "H", "S", "H", "C", "C", "H", "H", "C"],
 "positions": [[1.348, -2.198, -2.304], [-0.891, 3.132, 3.124], [-3.413, 2.463, 2.831], [-1.288, 2.372, 2.474], [-1.309, -0.527, -0.21], [0.339, -0.334, -2.087], [-1.544, 0.544, 0.823], [2.658, -0.864, -1.362], [2.185, 1.047, -0.525], [-2.298, -0.957, -0.405], [-3.68, 0.515, 1.072], [-0.415, -1.614, 0.316], [-0.787, 0.058, -1.493], [0.712, -2.004, -0.278], [2.848, 0.205, -0.321], [3.883, 0.533, -0.321], [3.573, -1.28, -2.037], [-0.731, -2.09, 1.235], [0.645, 0.137, -3.015], [-0.236, 1.449, 1.488], [1.3, -2.799, 0.166], [1.236, -1.412, -1.553], [-2.735, 0.953, 1.354], [-1.383, 0.847, -1.938], [2.574, -0.178, 0.662], [-2.592, 2.005, 2.303]]}

SMILES: CC(=O)[C@H]1C=C[C@@H](c2cccs2)C=C1